# Calculated geometry (gas phase, Å, at the energy minimum)

## CCO[C@H]1C[C@H]1O[C@@H](C)CC(=O)[C@@H]1NCNC[C@@H]1CCO, C15H28N2O4

Rotational constants (GHz): 0.465, 0.199, 0.158

49
CCO[C@H]1C[C@H]1O[C@@H](C)CC(=O)[C@@H]1NCNC[C@@H]1CCO C15H28N2O4
H 3.74 -0.42 -0.78
C 0.30 0.53 -3.27
C 1.49 -0.21 2.87
H 0.82 -2.46 -1.55
H 2.93 -1.42 3.90
H -0.98 -0.86 4.10
N 1.85 0.39 -0.53
H -0.41 -0.83 -4.78
H -0.53 1.25 -3.19
H -0.87 -0.89 -2.16
C -1.87 1.26 -0.49
H 0.03 0.77 -5.38
H -1.84 -0.37 0.94
H 1.65 0.69 3.47
H -4.12 -0.30 -0.05
N 2.50 -1.39 -2.13
O 0.17 2.47 -0.63
H -2.23 0.68 -1.34
H 1.21 1.12 -3.13
C -2.35 0.59 0.79
C -0.36 1.39 -0.59
H -2.29 2.26 -0.54
C -0.91 1.37 4.03
C -3.86 0.37 0.76
H 1.64 -0.83 -5.86
H 1.31 -1.53 4.57
C -0.79 -0.02 3.45
H 0.12 -0.61 -0.00
C 1.09 -1.72 -2.31
H 2.07 -0.12 1.95
H 1.69 -2.35 3.05
H 2.54 -1.50 -0.08
H 2.79 -0.80 -2.90
C 0.44 0.11 -0.76
H -4.37 1.32 0.61
C 0.16 -0.51 -2.15
O 0.13 -0.24 2.43
O -1.98 1.47 1.85
H 0.96 -2.19 -3.28
C 0.31 -0.01 -4.68
H 2.12 1.24 -1.01
C 1.87 -1.45 3.65
H -0.26 2.11 3.59
O 1.63 -0.48 -4.97
H -4.21 -0.07 1.69
H -1.14 1.48 5.08
C -1.96 0.86 3.10
H -2.93 0.59 3.50
C 2.70 -0.74 -0.85

## CCO[C@H]1C[C@@H]1O[C@H](C)CC(=O)[C@H]1NCNC[C@H]1CCO, C15H28N2O4

Rotational constants (GHz): 0.476, 0.187, 0.173

49
CCO[C@H]1C[C@@H]1O[C@H](C)CC(=O)[C@H]1NCNC[C@H]1CCO C15H28N2O4
H 2.74 0.77 -0.90
O -0.27 -0.03 1.40
H 0.72 -0.30 -1.44
H 4.81 -2.38 0.78
H -4.24 -1.63 1.61
H 4.23 -0.66 2.39
C -2.70 -0.32 -1.06
H 0.26 -2.61 -1.48
H -4.22 1.16 0.36
C 0.38 2.06 0.46
C 1.02 -2.29 -0.77
C 2.57 -0.18 -0.37
H 4.27 -1.21 -1.20
H 2.68 -3.04 -0.13
H -3.01 1.70 -1.90
H -1.31 -0.74 -2.73
H -2.01 -0.76 -0.34
C -2.25 0.96 -1.68
H 1.14 2.32 -0.28
C -1.34 3.67 -0.42
H 2.68 1.05 1.38
H -1.38 4.24 0.51
H 4.66 -0.06 0.09
H 0.52 -2.18 0.19
C 0.63 0.67 1.00
C -2.27 -0.30 -2.49
H -4.43 -0.11 2.50
O -0.99 1.46 -1.34
C -4.50 0.10 0.37
N 3.90 -1.93 0.73
H 3.55 -2.25 2.76
H -0.60 4.11 -1.08
H -2.32 3.74 -0.90
C 3.52 -1.43 2.05
C -3.98 -0.57 1.62
H 1.49 -1.54 1.93
H -2.90 -0.47 1.71
H -5.59 0.05 0.33
C 1.57 -0.96 -1.25
C 3.95 -0.83 -0.23
H -1.73 1.78 0.55
C 2.07 0.20 1.05
H 0.52 2.75 1.30
H -3.04 -0.40 -3.23
H 2.06 -1.13 -2.22
C -1.00 2.22 -0.14
O -4.05 -0.52 -0.83
N 2.21 -0.85 2.05
O 1.97 -3.33 -0.73

## CCO[C@H]1C[C@]2(C)OCS[C@H]3S[C@](OC(F)(F)F)([N+](=O)[O-])O[C@]32N1, C11H15F3N2O6S2

Rotational constants (GHz): 0.262, 0.235, 0.174

39
CCO[C@H]1C[C@]2(C)OCS[C@H]3S[C@](OC(F)(F)F)([N+](=O)[O-])O[C@]32N1 C11H15F3N2O6S2
H -0.24 3.83 1.49
H 1.58 -3.76 1.53
C 0.47 0.53 -2.11
O 1.54 1.30 -2.54
C -0.72 1.11 1.31
H -0.77 -0.27 3.01
C -1.51 1.72 -1.08
F 3.67 1.53 -2.81
C -0.90 0.64 -0.18
H 1.14 -4.71 0.10
F 2.99 -0.19 -1.71
H -0.91 -3.83 1.21
H -1.96 4.15 1.16
F 2.89 1.77 -0.83
S -0.77 3.35 -0.79
C -1.15 3.46 1.00
H 1.28 0.45 1.64
O 0.42 0.38 -0.77
H -2.59 1.73 -0.97
H 0.74 1.74 2.73
S -1.09 1.21 -2.75
N 0.61 -0.87 -2.81
H 1.75 -3.06 -0.09
C -1.44 -1.20 1.17
H -2.26 -1.88 1.39
O -1.57 2.24 1.53
O -0.22 -1.89 1.22
H -1.67 -1.11 -0.91
H 1.19 2.11 1.04
O 0.09 -1.81 -2.24
C 1.14 -3.71 0.53
H -0.70 -3.10 -0.39
C -1.35 -0.02 2.13
N -1.71 -0.52 -0.09
O 1.16 -0.89 -3.89
H -2.35 0.29 2.42
C 0.72 1.38 1.70
C -0.27 -3.17 0.61
C 2.76 1.10 -1.97

## CCO[C@H]1C[C@]2(C)OCS[C@@H]3S[C@](OC(F)(F)F)([N+](=O)[O-])O[C@@]32N1, C11H15F3N2O6S2

Rotational constants (GHz): 0.266, 0.227, 0.151

39
CCO[C@H]1C[C@]2(C)OCS[C@@H]3S[C@](OC(F)(F)F)([N+](=O)[O-])O[C@@]32N1 C11H15F3N2O6S2
F 1.35 2.19 -3.09
C 1.11 -0.61 1.16
C 0.56 -1.57 2.22
H -0.28 -2.86 -0.27
H -3.03 2.52 0.45
H -0.46 -1.29 2.47
H 3.95 -2.07 0.54
C -2.97 0.83 1.82
H -1.46 -0.10 -0.73
H 2.69 -2.70 1.62
F -0.61 2.46 -3.96
H -3.20 0.08 1.06
C -0.74 0.89 1.00
C 0.38 -0.80 -0.18
H 0.58 -2.61 1.91
H -3.19 2.94 2.16
C 0.71 0.82 1.47
H -0.96 1.81 0.47
H -3.46 0.52 2.74
O 2.50 -0.75 0.99
C 0.74 -0.33 -2.44
S 2.15 -2.85 -0.74
O -1.58 0.79 2.13
O -0.17 0.55 -3.05
F -0.38 2.39 -1.83
C 0.06 1.88 -2.98
O 3.09 -0.25 -2.79
H 0.78 1.06 2.53
N -0.90 -0.27 0.10
H 1.17 -1.46 3.12
O 1.79 -0.51 -4.52
C 2.89 -2.08 0.75
C -3.45 2.20 1.41
O 1.10 0.00 -1.19
H -4.53 2.19 1.29
S -0.05 -1.97 -2.48
C 0.44 -2.20 -0.75
N 2.02 -0.36 -3.33
H 1.34 1.50 0.90

## CCO[C@H]1C[C@]2(/C=N/O)CCN(CC)C[C@H]2[C@@H](S(C)(=O)=O)CCN1, C16H31N3O4S

Rotational constants (GHz): 0.244, 0.170, 0.137

55
CCO[C@H]1C[C@]2(/C=N/O)CCN(CC)C[C@H]2[C@@H](S(C)(=O)=O)CCN1 C16H31N3O4S
H -0.13 -1.80 4.65
H 1.62 -2.59 0.26
H -2.48 1.89 -3.68
H -0.98 -2.51 0.31
H -4.79 3.23 -2.19
C -0.79 1.49 -0.19
H 3.35 0.57 0.53
O -2.52 2.04 -1.63
H -4.62 3.14 -3.95
O -1.67 -3.13 2.83
H -3.46 4.08 -2.99
H -0.97 -0.52 3.73
H 3.64 -2.87 -0.52
C -0.16 -1.24 3.71
C 0.44 0.69 0.27
H 0.79 -0.75 3.54
N -2.01 -0.30 -1.38
C -2.12 -0.86 1.07
H 4.42 -1.61 0.42
H -3.82 1.05 -2.90
H -3.65 0.12 -0.08
H 2.12 -1.35 1.38
H -1.94 0.07 1.60
C -4.07 3.18 -3.01
C 0.36 -0.86 0.16
H 5.28 -0.56 -1.67
C -1.51 1.04 -1.46
H -2.44 -0.57 -2.25
C 4.87 -1.57 -1.69
O 0.59 2.03 3.66
H 0.12 -1.04 -0.88
N 2.68 -1.05 -0.64
C -0.79 -1.61 0.91
H -0.85 1.08 -2.33
H 1.28 0.99 -1.68
H 4.36 -1.72 -2.64
C 1.73 -1.51 0.36
C -2.87 -0.63 -0.25
H 1.78 2.20 -0.50
C 3.92 -1.82 -0.53
C 1.61 1.13 -0.65
C 2.91 0.37 -0.46
H -0.06 2.60 4.09
C 0.80 1.11 1.68
H -1.54 1.58 0.59
H 3.62 0.72 -1.21
H -3.37 -1.56 -0.51
S -0.45 -2.46 2.48
C -3.20 1.95 -2.86
H 5.71 -2.26 -1.63
O 0.74 -3.25 2.35
H -0.46 2.51 -0.38
N 0.01 1.80 2.40
H -2.77 -1.46 1.70
H 1.76 0.81 2.08

## CCO[C@H]1C[C@]2(/C=N/O)CCN(CC)C[C@@H]2[C@H](S(C)(=O)=O)CCN1, C16H31N3O4S

Rotational constants (GHz): 0.267, 0.164, 0.155

55
CCO[C@H]1C[C@]2(/C=N/O)CCN(CC)C[C@@H]2[C@H](S(C)(=O)=O)CCN1 C16H31N3O4S
S 1.97 -1.29 2.48
C -1.06 -3.71 -0.08
H 3.86 -0.94 1.10
O -0.52 3.60 -0.63
C -1.65 4.46 -0.71
N -1.31 1.79 0.74
C 0.41 -0.81 0.29
H 4.64 0.42 -2.03
H -0.39 -0.34 -3.01
C 1.07 -0.09 1.48
H -1.33 5.42 -0.31
H 0.13 -2.57 -1.92
H 0.42 2.66 1.57
H -2.95 -4.14 0.85
H -1.67 -5.29 1.25
H 0.02 -3.81 0.17
O 2.56 -0.59 3.59
C -1.89 -4.24 1.08
N -1.39 -2.35 -0.46
O 1.12 -2.42 2.73
H 0.73 0.93 3.32
C -0.85 2.21 -0.55
C 0.15 0.69 2.43
C 0.48 -0.01 -1.05
C -1.00 -1.35 0.55
H -1.68 -3.71 2.00
H -1.50 -2.45 -2.54
H 1.00 -1.71 0.11
H 1.24 1.90 -0.35
O 3.97 -0.27 -2.07
H -1.72 -0.53 0.56
C -0.40 1.99 1.86
H -1.66 2.01 -1.26
C 1.82 -0.40 -1.63
H -1.24 -4.34 -0.96
N 2.84 0.37 -1.55
H -1.57 -0.06 -1.74
C -0.83 -2.05 -1.78
H 0.66 1.90 -1.98
H -2.99 5.30 -2.16
C 3.30 -1.81 1.44
H -2.45 4.10 -0.05
H 3.92 -2.44 2.08
H 1.93 -1.39 -2.07
H -1.03 -1.83 1.53
H -1.35 5.01 -2.76
C 0.44 1.52 -0.98
H 2.93 -2.39 0.60
H -0.93 2.50 2.66
H -2.22 2.18 0.93
C -0.63 -0.56 -1.97
H -2.48 3.66 -2.55
H -0.68 0.06 2.75
H 1.86 0.57 1.13
C -2.15 4.62 -2.13